A relaxed molecule: computed positions (Å); atoms in no particular order

{"atoms": ["C", "H", "H", "H", "H", "O", "H", "H", "N", "H", "C", "H", "H", "H", "H", "C", "H", "C", "H", "H", "C", "C", "H", "C", "C"],
 "positions": [[-0.75, 1.46, -0.56], [-0.86, -2.11, 1.32], [1.55, 1.24, 1.05], [-1.62, -0.51, 1.24], [1.63, -0.78, -2.25], [2.54, -1.42, -0.5], [-2.13, -1.78, 0.12], [-0.83, 0.02, -2.08], [-0.22, -0.91, -0.27], [2.03, -0.88, 0.12], [-1.05, 3.11, 1.18], [0.34, -2.89, -0.48], [-1.78, 3.61, 0.57], [0.81, 1.94, 2.5], [2.09, -2.48, -2.16], [0.62, 1.33, 1.61], [0.34, 0.33, 1.94], [-0.6, 0.21, -1.03], [-0.38, -2.21, -1.95], [-1.17, 2.18, -1.26], [1.68, -1.65, -1.59], [-1.27, -1.35, 0.65], [-0.82, 3.55, 2.15], [-0.44, 1.99, 0.77], [0.28, -2.0, -1.1]]}

Bonds of each atom but hydrogen, with their lengths:
C1: C18 1.34, H20 1.09, C24 1.46
O6: H10 0.97, C21 1.41
N9: C18 1.41, C22 1.46, C25 1.46
C11: H13 1.07, H23 1.09, C24 1.34
C16: H3 1.09, H14 1.10, H17 1.09, C24 1.50
C18: C1 1.34, H8 1.09, N9 1.41
C21: H5 1.09, O6 1.41, H15 1.09, C25 1.52
C22: H2 1.09, H4 1.08, H7 1.10, N9 1.46
C24: C1 1.46, C11 1.34, C16 1.50
C25: N9 1.46, H12 1.09, H19 1.10, C21 1.52

Double bonds: C1=C18, C11=C24

SMILES: C=C(C)/C=C\N(C)CCO

Atoms in the order of the SMILES: C11, C24, C16, C1, C18, N9, C22, C25, C21, O6